# Isomers (computed, gas phase, 298.15 K)

## C4H7BrOS (±0.7 kJ/mol)

isomer: relative enthalpy (kJ/mol)
- CS/C=C/[C@H](O)Br: 1.7
- CS/C=C\[C@H](O)Br: 0.0

## C12H18N3OP (±1.1 kJ/mol)

- C[C@H]1C[C@@H](CP(C)C)[C@@H](C#Cc2nnon2)C1: 2.5
- C[C@H]1C[C@H](CP(C)C)[C@H](C#Cc2nnon2)C1: 2.3
- C[C@H]1C[C@H](CP(C)C)[C@@H](C#Cc2nnon2)C1: 1.1
- C[C@H]1C[C@@H](CP(C)C)[C@H](C#Cc2nnon2)C1: 0.0

## C13H22N6O3 (±1.3 kJ/mol)

- O=C(Nc1nnc(OCNO)[nH]1)N[C@H]1CC[C@H]2CCC[C@H]2C1: 12.4
- O=C(Nc1nnc(OCNO)[nH]1)N[C@H]1CC[C@@H]2CCC[C@H]2C1: 6.9
- O=C(Nc1nnc(OCNO)[nH]1)N[C@H]1CC[C@H]2CCC[C@@H]2C1: 0.5
- O=C(Nc1nnc(OCNO)[nH]1)N[C@H]1CC[C@@H]2CCC[C@@H]2C1: 0.0

## C10H19N3O2 (±1 kJ/mol)

- COC(=O)[C@]12CNCC[C@H]1NCCCN2: 5.9
- COC(=O)[C@]12CNCC[C@@H]1NCCCN2: 0.0

## C3H4BrF (±0.6 kJ/mol)

- FC/C=C\Br: 0.3
- FC/C=C/Br: 0.0

## C7H11NO3 (±0.9 kJ/mol)

- CC(=O)[C@H]1CC[C@@H]([N+](=O)[O-])C1: 6.3
- CC(=O)[C@H]1CC[C@H]([N+](=O)[O-])C1: 0.0